Calculated positions (Å) and forces (eV/Å, ±0.009), a distorted molecule. Atoms in the order of the SMILES, hydrogens last

# CCCC(=O)OC(=O)CP(C)C

Energy above the relaxed shape: 6.76 eV

C1: at (-0.85, 0.19, 4.45); force (-1.90, 3.77, -4.96)
C2: at (-0.23, 0.09, 2.97); force (0.31, -7.13, 4.95)
C3: at (-1.17, -0.40, 1.94); force (-3.38, -4.86, 3.90)
C4: at (-0.54, -0.82, 0.66); force (0.15, 4.09, -1.97)
O5: at (-0.21, -1.80, 0.06); force (-0.56, -0.23, 1.42)
O6: at (-0.33, 0.48, 0.10); force (3.13, -1.63, -1.64)
C7: at (1.09, 0.51, -0.74); force (-1.05, -1.71, 4.23)
O8: at (2.05, -0.13, -0.43); force (-0.92, -0.24, 0.16)
C9: at (0.96, 1.50, -1.67); force (-7.78, 2.42, -0.16)
P10: at (0.31, 0.71, -3.25); force (7.17, 5.10, -2.94)
C11: at (1.64, -0.52, -3.51); force (3.79, -0.53, 4.06)
C12: at (-0.80, -0.27, -2.82); force (-13.51, -6.45, 2.45)
H13: at (-1.16, -0.72, 4.72); force (-1.66, -2.86, 0.75)
H14: at (-0.25, 0.53, 5.22); force (1.80, 1.05, 1.08)
H15: at (-1.69, 0.99, 4.27); force (1.04, -1.71, 1.04)
H16: at (0.09, 0.93, 2.67); force (3.14, 6.39, -1.85)
H17: at (0.58, -0.70, 3.15); force (-0.44, 1.35, -0.85)
H18: at (-1.51, -1.47, 2.42); force (0.04, 2.30, -1.07)
H19: at (-2.05, 0.32, 2.10); force (0.85, -1.15, -1.80)
H20: at (1.83, 1.82, -1.96); force (4.97, 2.53, -1.41)
H21: at (0.11, 2.36, -1.30); force (2.66, -2.37, -1.19)
H22: at (2.71, -0.13, -3.67); force (-1.58, 0.04, 0.08)
H23: at (1.90, -1.33, -2.57); force (-1.21, 2.25, -2.15)
H24: at (1.49, -1.15, -4.30); force (-0.88, -1.32, -2.17)
H25: at (-1.36, -0.78, -3.70); force (1.26, 1.21, 0.42)
H26: at (-0.92, -1.22, -2.19); force (1.26, 1.60, 0.20)
H27: at (-1.92, 0.44, -2.49); force (3.30, -1.90, -0.61)

Bond to hydrogen, length, relaxed length, force on H away from its neighbour:
C1–H13 1.00 1.09 3.32
C1–H14 1.03 1.09 2.19
C1–H15 1.17 1.09 -2.07
C2–H16 0.95 1.09 7.31
C2–H17 1.15 1.10 -1.38
C3–H18 1.22 1.09 -2.45
C3–H19 1.15 1.09 -1.62
C9–H20 0.97 1.08 5.71
C9–H21 1.26 1.09 -3.75
C11–H22 1.15 1.09 -1.47
C11–H23 1.27 1.09 -3.28
C11–H24 1.02 1.09 2.62
C12–H25 1.16 1.09 -1.46
C12–H26 1.15 1.09 -1.35
C12–H27 1.37 1.09 -3.84